# Computed reaction enthalpies from bond strengths (gas phase, 298.15 K, bond dissociation enthalpies in kJ/mol, ±2 kJ/mol)

C#CCC(=O)N(C)CNC(C)=O + C (methane) -> CC(=O)NCN(C)C(C)=O + C#CC (propyne); broken C-C in C#CCC(=O)N(C)CNC(C)=O 312, C-H in C (methane) 438; formed C-C in CC(=O)NCN(C)C(C)=O 367, C-H in C#CC (propyne) 383; ΔH 750 - 750 = 0 kJ/mol